## Heats of reaction (computed, isolated molecules, 298.15 K, ±3 kJ/mol)

reaction: ΔH (kJ/mol)
COC(=O)CCCCCC1CC1 + water, O → O=C(O)CCCCCC1CC1 + methanol, CO: 21.0
O=C(O)CCCC(Cl)CC1CC1 + hydrogen chloride, Cl → O=C(O)CCCCCC1CC1 + chlorine, ClCl: 137.1
CCCCCC(=O)O + fluoromethane, CF → O=C(O)CCCCCF + methane, C: -22.2
CNC(=O)CCCCCF + water, O → O=C(O)CCCCCF + methylamine, CN: 28.5
formaldehyde, C=O + CCCCCCC=O → O=CCCCCCC=O + methane, C: -49.8
CN=CCCCCCC=O + water, O → O=CCCCCCC=O + methylamine, CN: 11.5
O=CCCC(Cl)CCCc1ccccc1 + hydrogen chloride, Cl → O=CCCCCCCc1ccccc1 + chlorine, ClCl: 138.6
N#CC(O)CCCCCCc1ccccc1 → O=CCCCCCCc1ccccc1 + hydrogen cyanide, C#N: 63.7
C=CCCCC=O + hydrogen chloride, Cl → O=CCCCCCCl: -61.7
O=C(O)CCCCCCl + water, O → O=CCCCCCCl + hydrogen peroxide, OO: 370.5
COC(O)CCCCCS → O=CCCCCCS + methanol, CO: 52.0
CN=CCCCCCS + water, O → O=CCCCCCS + methylamine, CN: 21.0
O=[N+]([O-])CCCCCCl + hydrogen bromide, Br → O=[N+]([O-])CCCCCBr + hydrogen chloride, Cl: -9.5
NCCCCC[N+](=O)[O-] + hydrogen bromide, Br → O=[N+]([O-])CCCCCBr + ammonia, N: -24.7
O=CCCCCCC(F)(F)F + hydrogen, [H][H] → OCCCCCCC(F)(F)F: -68.2
C=CCCCCC(F)(F)F + water, O → OCCCCCCC(F)(F)F: -34.9
C=CCCCCO + hydrogen chloride, Cl → OCCCCCCCl: -61.7
O=CCCCCCCl + hydrogen, [H][H] → OCCCCCCCl: -66.5
CCCCCCO + methanethiol, CS → OCCCCCCS + methane, C: -15.9
C=CCCCCS + water, O → OCCCCCCS: -35.0
CCCBr + CCCS → SCCCCCBr + methane, C: -10.6
C=CCCCS + hydrogen bromide, Br → SCCCCCBr: -69.0
OCCCCCS + hydrogen chloride, Cl → SCCCCCCl + water, O: -28.2
C=CCCCS + hydrogen chloride, Cl → SCCCCCCl: -60.0